Computed conformers of C=C[C@]1(SC)N[C@H](CN)[C@H]2CCCCC[C@@H]21 (isolated molecules, atoms numbered as in the SMILES, hydrogens last, from a machine-learned potential, ±0.4 kJ/mol)

| conformer | shape | ΔE (kJ/mol) |
| --- | --- | --- |
| 1 | C1-C2-C3-S4 113°; C2-C3-S4-C5 -55°; N6-C7-C8-N9 61°; C7-C8-N9-H27 -177° | 0.0 |
| 2 | C1-C2-C3-S4 130°; C2-C3-S4-C5 -59°; N6-C7-C8-N9 64°; C7-C8-N9-H27 73° | 6.2 |
| 3 | C1-C2-C3-S4 -21°; C2-C3-S4-C5 -60°; N6-C7-C8-N9 -53°; C7-C8-N9-H27 65° | 11.6 |
| 4 | C1-C2-C3-S4 129°; C2-C3-S4-C5 -177°; N6-C7-C8-N9 61°; C7-C8-N9-H27 58° | 13.0 |
| 5 | C1-C2-C3-S4 -15°; C2-C3-S4-C5 178°; N6-C7-C8-N9 -57°; C7-C8-N9-H27 59° | 15.1 |